## Computed bond strengths (isolated molecules, 298.15 K, from a machine-learned potential, ±2 kJ/mol)

### N#CC(O)(O)Cc1ccc(C(F)(F)F)cc1

bond  radicals formed                         bond dissociation enthalpy (kJ/mol)
C-F   N#CC(O)(O)Cc1ccc([C](F)F)cc1 + [F]      497.1
C-H   N#CC(O)(O)Cc1c[c]c(C(F)(F)F)cc1 + [H]   478.7
C-H   N#CC(O)(O)Cc1[c]cc(C(F)(F)F)cc1 + [H]   474.4
C-C   [C]#N + O[C](O)Cc1ccc(C(F)(F)F)cc1      464.1
O-H   N#CC([O])(O)Cc1ccc(C(F)(F)F)cc1 + [H]   462.5
C-C   N#CC(O)(O)Cc1cc[c]cc1 + F[C](F)F        460.9
C-C   [CH2]C(O)(O)C#N + FC(F)(F)c1cc[c]cc1    443.9
C-H   N#CC(O)(O)[CH]c1ccc(C(F)(F)F)cc1 + [H]  383.9
C-O   N#C[C](O)Cc1ccc(C(F)(F)F)cc1 + [OH]     372.0
C-C   N#C[C](O)O + [CH2]c1ccc(C(F)(F)F)cc1    296.6

### N#CC(O)(S)CC(=O)O

bond  radicals formed             bond dissociation enthalpy (kJ/mol)
O-H   N#CC(O)(S)CC([O])=O + [H]   472.0
C-O   N#CC(O)(S)C[C]=O + [OH]     465.3
O-H   N#CC([O])(S)CC(=O)O + [H]   443.0
C-C   [C]#N + O=C(O)C[C](O)S      442.6
C-H   N#CC(O)(S)[CH]C(=O)O + [H]  413.3
C-C   [CH2]C(O)(S)C#N + O=[C]O    395.6
S-H   N#CC(O)([S])CC(=O)O + [H]   372.4
C-O   N#C[C](S)CC(=O)O + [OH]     340.3
C-C   N#C[C](O)S + [CH2]C(=O)O    304.2
C-S   N#C[C](O)CC(=O)O + [SH]     246.8

### N#CC(O)([SiH3])CC1CC1

bond  radicals formed                  bond dissociation enthalpy (kJ/mol)
C-H   N#CC(O)([SiH3])CC1[CH]C1 + [H]   456.5
C-C   [C]#N + O[C]([SiH3])CC1CC1       452.7
C-H   N#CC(O)([SiH3])C[C]1CC1 + [H]    448.5
O-H   N#CC([O])([SiH3])CC1CC1 + [H]    414.9
C-C   [CH2]C(O)([SiH3])C#N + [CH]1CC1  414.8
C-H   N#CC(O)([SiH3])[CH]C1CC1 + [H]   404.4
Si-H  N#CC(O)([SiH2])CC1CC1 + [H]      388.5
C-O   N#C[C]([SiH3])CC1CC1 + [OH]      337.2
C-C   N#C[C](O)[SiH3] + [CH2]C1CC1     300.8
C-Si  N#C[C](O)CC1CC1 + [SiH3]         288.8

### N#CC(O)CC(F)(F)F

bond  radicals formed            bond dissociation enthalpy (kJ/mol)
C-F   N#CC(O)C[C](F)F + [F]      528.8
C-C   [C]#N + O[CH]CC(F)(F)F     460.6
O-H   N#CC([O])CC(F)(F)F + [H]   457.6
C-H   N#CC(O)[CH]C(F)(F)F + [H]  437.3
C-C   [CH2]C(O)C#N + F[C](F)F    414.8
C-H   N#C[C](O)CC(F)(F)F + [H]   357.3
C-O   N#C[CH]CC(F)(F)F + [OH]    350.4
C-C   N#C[CH]O + [CH2]C(F)(F)F   324.9

### N#CC(O)CC1CCC1

bond  radicals formed           bond dissociation enthalpy (kJ/mol)
C-C   [C]#N + O[CH]CC1CCC1      477.9
O-H   N#CC([O])CC1CCC1 + [H]    448.4
C-H   N#CC(O)CC1[CH]CC1 + [H]   421.4
C-H   N#CC(O)CC1C[CH]C1 + [H]   419.3
C-H   N#CC(O)[CH]C1CCC1 + [H]   418.2
C-H   N#CC(O)C[C]1CCC1 + [H]    409.7
C-C   [CH2]C(O)C#N + [CH]1CCC1  387.8
C-H   N#C[C](O)CC1CCC1 + [H]    357.7
C-O   N#C[CH]CC1CCC1 + [OH]     354.4
C-C   N#C[CH]O + [CH2]C1CCC1    326.2

### N#CC(O)CCC(=O)O

bond  radicals formed             bond dissociation enthalpy (kJ/mol)
C-C   [C]#N + O=C(O)CC[CH]O       470.1
O-H   N#CC(O)CCC([O])=O + [H]     469.0
C-O   N#CC(O)CC[C]=O + [OH]       466.1
O-H   N#CC([O])CCC(=O)O + [H]     454.8
C-H   N#CC(O)[CH]CC(=O)O + [H]    417.3
C-H   N#CC(O)C[CH]C(=O)O + [H]    397.5
C-C   [CH2]CC(O)C#N + O=[C]O      395.5
C-C   [CH2]C(O)C#N + [CH2]C(=O)O  376.3
C-O   N#C[CH]CCC(=O)O + [OH]      362.5
C-H   N#C[C](O)CCC(=O)O + [H]     354.5
C-C   N#C[CH]O + [CH2]CC(=O)O     336.3